Geometry, calculated (gas phase, Å, at the energy minimum)

49
C14H27N3O3SSi
H -3.3363 -1.9468 -0.7350
H -0.2029 2.2241 -1.2802
H 1.6882 -1.1480 -1.6664
C -1.1247 0.8203 0.0465
O 2.9331 3.6306 -1.5558
C -0.0459 -1.4010 -0.3946
H -3.1068 0.6543 2.6168
C 2.3130 1.3621 -1.6991
Si -2.2516 -1.3591 1.4324
H 1.7983 0.4637 0.1621
H 1.2006 -3.2602 -0.4417
S -0.0931 -0.2895 -2.9448
C -2.7874 -0.3467 2.9097
H 0.8116 2.7396 2.6861
H -1.7691 0.6511 -0.8194
H -1.9667 -0.2389 3.6206
H 2.4431 -3.2118 2.5728
H -1.5629 -3.7374 1.1483
C 0.0905 1.6649 -0.3887
H -3.9387 -0.4042 -0.1318
H -2.7760 -3.5598 2.4140
C 1.2722 0.7473 -0.7540
H -0.0354 -0.3336 1.4721
N 0.9159 2.0889 1.9198
O 3.5461 2.2985 0.0368
N 2.9850 2.5344 -1.0246
H -0.7923 -1.9412 -0.9899
N 1.3124 -2.3351 1.3783
H 2.0650 -0.2019 -3.9708
H -1.7080 1.4029 0.7629
C -3.6325 -1.4074 0.1671
H 2.6126 2.1910 -3.6462
C -0.7414 -0.5289 0.6618
C 0.8029 -0.5649 -1.3910
C 0.8703 -2.4362 0.1900
H -0.4729 3.2512 0.9056
H 1.9076 1.8958 1.8519
H -1.0901 -3.1279 2.7296
H 3.1297 0.6438 -1.7994
O 2.1958 -3.3890 1.6627
C 1.2666 0.5265 -3.8114
H -3.6218 -0.8223 3.4276
C 0.4449 2.7066 0.6791
C -1.8817 -3.1077 1.9806
C 1.7973 1.7501 -3.0724
H -4.5082 -1.9131 0.5776
H 1.1451 3.4460 0.2795
H 1.0184 2.5046 -2.9880
H 0.8800 0.8144 -4.7871

Structure: C[Si](C)(C)[C@@H]1C[C@@H](CN)[C@H]2[C@H](SCC[C@H]2[N+](=O)[O-])[C@H]1/C=N/O

54
C14H30FN5O2S2
H -4.3223 3.6999 -2.2177
C -4.1031 0.4084 0.8286
H 3.8463 1.5078 1.7234
H 3.8926 -1.7495 2.5175
C -3.2385 -0.7031 1.4291
H -1.4178 -3.0691 -2.3835
H 2.3766 -3.3006 1.3295
H -3.8546 -1.5357 1.7642
C -0.2616 -0.6752 -0.8711
N 3.8639 0.6159 1.2504
N -4.0105 2.3898 -0.6316
C 5.2785 -1.3988 0.8837
C -1.2413 -0.1981 0.2099
C 3.2136 0.7430 -0.0408
H -2.6520 3.1200 -2.1155
S -0.9535 -0.9174 -2.5185
C 2.1122 -1.4198 0.3420
H -3.9412 3.1338 1.3318
C -3.7396 3.4572 0.3122
H 0.5267 0.0649 -1.0416
H 5.2013 -1.5527 -0.1916
H -4.3980 4.2968 0.0920
S 0.5901 -2.1916 -0.3735
C -3.7052 2.8332 -1.9815
H -0.6186 -0.1321 1.1163
F 3.4235 -3.2446 -0.3774
C 2.9930 -2.5875 0.7774
H 3.3206 -0.9610 -1.2365
H -2.6951 -0.3260 2.3074
H -5.0360 0.0047 0.4371
O -1.7645 0.2270 -2.7849
C 4.2220 -2.2446 1.6023
H -1.3546 1.7129 -0.8238
H 2.3776 1.4325 0.1046
H -3.4835 0.5044 -1.2063
H 1.8197 -0.8726 1.2376
N 2.7142 -0.5065 -0.5743
N -2.2964 -1.1954 0.4207
H -1.8467 -2.0367 0.7668
C -3.3704 1.1145 -0.3139
H 4.6590 -3.2012 1.8901
H 5.8692 0.6403 0.5344
H 3.8661 1.1686 -0.8127
C 5.2207 0.0882 1.2288
C -1.8675 1.1975 -0.0133
O 0.1057 -1.2751 -3.4001
H -4.3678 1.1213 1.6100
H -1.7184 1.7838 0.8957
H -2.5563 -2.1004 -1.5945
N -1.9470 -2.2071 -2.4043
H 6.2721 -1.7542 1.1587
H -3.9266 2.0390 -2.6905
H 5.6265 0.2267 2.2318
H -2.7034 3.8248 0.2653

Structure: CN(C)[C@@H]1CCN[C@@H]([C@@H](S[C@@H]2NCNCCC[C@@H]2F)S(N)(=O)=O)C1

54
C14H30FN5O2S2
C -0.0023 1.0430 -0.4429
H 3.6288 3.0207 -0.7793
C -5.2810 -1.6618 -0.2340
C -4.9855 -1.0653 -1.6130
H 2.5233 0.4095 -1.3217
H -1.7359 -2.1138 -0.6071
H 5.4090 -0.5513 3.8095
H 3.4338 -1.5207 4.0944
H -2.5739 -0.1420 -2.7548
H 1.3760 -0.5111 1.0896
S -0.6547 2.3591 -1.4896
H -2.9453 0.5123 -0.4233
H 5.5594 -0.9307 2.0837
H -4.3172 -2.6938 1.2374
H -0.0955 1.4761 -3.4144
C -3.8898 -1.8129 -2.3799
H -5.8944 -0.9528 0.3397
O -0.3438 3.5946 -0.8446
H 5.7054 0.7434 2.6620
H -0.7028 1.0043 0.3955
H -4.1534 -1.8725 -3.4360
H -5.9152 -1.0979 -2.1823
O -2.0178 2.0269 -1.7952
N 3.7384 -0.0080 2.6959
C -3.2658 -0.9777 1.0000
H 2.0053 -1.1100 3.1536
C 3.6482 1.9466 -0.5911
C 1.4031 1.3834 0.0557
N 2.3714 1.3731 -1.0431
H -5.8749 -2.5657 -0.3736
C -1.8307 -1.0978 -0.9868
H -2.5832 -1.4166 1.7306
C 3.0822 -1.2425 3.1031
N -2.4996 -0.2963 -0.0188
C 5.1771 -0.1938 2.8084
C -2.5217 -1.1528 -2.3460
H 3.5337 2.4811 1.5201
C 3.9531 1.6906 0.8943
C 1.8192 0.4758 1.2246
H 1.3531 2.4166 0.4031
H -4.7326 -0.0073 -1.5305
H 1.1662 2.2770 -2.6766
H 3.6942 -0.4220 0.6364
H -3.7952 -2.8337 -2.0084
H 4.4345 1.5230 -1.2153
S -0.0585 -0.5458 -1.2817
N 0.1693 2.3045 -2.8943
C 3.3475 0.3642 1.3359
H 3.2987 -2.0750 2.4141
H 1.4370 0.8966 2.1577
N -4.0811 -2.0606 0.4872
H 5.0315 1.7129 1.0325
F -1.6962 -1.9015 -3.1896
H -3.8516 -0.2016 1.5087

Structure: CN(C)[C@@H]1CCN[C@@H]([C@H](S[C@H]2NCNCCC[C@@H]2F)S(N)(=O)=O)C1

16
C4H8O3S
C -1.0181 0.0109 -0.5203
H 3.8643 0.3254 1.6102
H -2.1540 -1.8630 -2.8416
H -0.2431 2.1183 0.7983
O -1.9772 0.2817 0.1544
S 2.0616 1.7416 1.0590
H -2.7322 -1.8256 -1.1525
H 0.0438 0.6461 1.7462
C -2.3146 -1.2424 -1.9683
H 2.6971 -0.5321 0.5882
H -2.9835 -0.4185 -2.2009
C 0.3713 1.2252 0.8852
C 2.8078 0.1451 1.4302
H 2.3627 -0.2861 2.3244
O -1.0193 -0.7456 -1.6137
O 0.2333 0.4191 -0.2989

Structure: COC(=O)OCSC